## Conformers of CC(=O)NN1CC[C@@H](C)C1 (computed, gas phase, atoms numbered as in the SMILES, hydrogens last, ±0.4 kJ/mol)

conformer: shape, energy above the lowest (kJ/mol)
- 1: C1-C2-N4-N5 -179°; C2-N4-N5-C6 67°, 0.0
- 2: C1-C2-N4-N5 1°; C2-N4-N5-C6 -121°, 0.8
- 3: C1-C2-N4-N5 1°; C2-N4-N5-C6 121°, 0.9
- 4: C1-C2-N4-N5 0°; C2-N4-N5-C6 -123°, 0.9